## Computed enthalpies of isomers (gas phase, 298.15 K)

### C10H11FO2 (±0.6 kcal/mol)

isomer,ΔH relative to the lowest isomer listed (kcal/mol)
O=C(CCc1ccccc1)OCF,0.0
O=C(CF)OCCc1ccccc1,7.2
O=C(CCF)COc1ccccc1,22.2
OC[C@@H](O)/C=C/c1ccc(F)cc1,24.3
CO[C@@H](O)/C=C/c1ccc(F)cc1,28.6
OC/C=C/[C@@H](O)c1ccc(F)cc1,29.8
O[C@@H](/C=C/CF)Oc1ccccc1,30.3
COc1ccc([C@@H](O)/C=C/F)cc1,37.3
COCO/C=C\c1ccc(F)cc1,37.6
FC/C=C/OCOc1ccccc1,39.5
COc1ccc(CO/C=C\F)cc1,48.9
C=CO[C@@H](/C=C/c1ccco1)CF,58.7

### C7H11F2NO3S (±0.2 kcal/mol)

isomer,ΔH relative to the lowest isomer listed (kcal/mol)
NS(=O)(=O)[C@@]12C[C@H](C(F)F)CC[C@@H]1O2,0.0
NS(=O)(=O)[C@@]12C[C@@H](C(F)F)CC[C@@H]1O2,0.2